# Computed enthalpies of isomers (isolated molecules, 298.15 K)

## C13H13BrFNO2S2 (±0.3 kcal/mol)

isomer	ΔH relative to the lowest isomer listed (kcal/mol)
O=C(Oc1ccccn1)[C@@H]1C[C@@]2(Br)[C@H](F)SCC[C@H]2S1	0.0
O=C(Oc1ccccn1)[C@@H]1C[C@@]2(Br)[C@H](CCS[C@@H]2F)S1	1.6
O=C(Oc1ccccn1)[C@@H]1C[C@@]2(Br)[C@@H](F)SCC[C@H]2S1	2.5
O=C(Oc1ccccn1)[C@@H]1C[C@@]2(Br)[C@H](F)SCC[C@@H]2S1	3.4

## C6H4F3NO (±0.5 kcal/mol)

isomer	ΔH relative to the lowest isomer listed (kcal/mol)
Oc1cc(C(F)(F)F)ccn1	0.0
Oc1ccc(C(F)(F)F)nc1	8.5
Oc1cncc(C(F)(F)F)c1	9.6
FC(F)(F)Oc1ccncc1	11.0
FC(F)(F)[C@@H]1Cc2nocc21	77.6

## C13H15FO2 (±0.3 kcal/mol)

isomer	ΔH relative to the lowest isomer listed (kcal/mol)
C=C[C@@H](OC)OC/C=C/c1ccc(F)cc1	0.0
C=C[C@@H](OC)OC/C=C\c1ccc(F)cc1	1.7

## C11H14BN7O5 (±0.3 kcal/mol)

isomer	ΔH relative to the lowest isomer listed (kcal/mol)
O=CN(B(O)O)[C@@H](/C=N/c1onc2c1NCCCC2)c1nnon1	0.0
O=CN(B(O)O)[C@@H](/C=N\c1onc2c1NCCCC2)c1nnon1	6.2

## C6H5F3O4 (±0.2 kcal/mol)

isomer	ΔH relative to the lowest isomer listed (kcal/mol)
O=C(O)[C@@H]1C[C@@H](C(F)(F)F)C(=O)O1	0.0
O=C(O)[C@@H]1C[C@H](C(F)(F)F)C(=O)O1	1.8

## C5H10N2S (±0.4 kcal/mol)

isomer	ΔH relative to the lowest isomer listed (kcal/mol)
C1C[C@@H]2NCS[C@@H]2N1	0.0
C=CCNC(=S)NC	2.7
C1N[C@@H]2CN[C@@H]2CS1	20.9
NN[C@@H]1C[C@H]2SC[C@@H]12	47.4